# Proton affinities (computed, isolated molecules, 298.15 K, ±0.5 kcal/mol)

## CP(C)C=COCc1ccc(C#N)cc1

ion formed,atom,proton affinity (kcal/mol)
C[PH+](C)C=COCc1ccc(C#N)cc1,P,230.4
CP(C)C=COCc1ccc(C#[NH+])cc1,N,196.2
CP(C)C=C[OH+]Cc1ccc(C#N)cc1,O,185.4

## NC(=S)NCl

ion formed,atom,proton affinity (kcal/mol)
NC(=[SH+])NCl,S,207.6

## NC(=O)c1ccco1

ion formed,atom,proton affinity (kcal/mol)
NC(=[OH+])c1ccco1,O,211.0